Isomers, computed (gas phase, 298.15 K)

C13H14O2 (±0.2 kcal/mol):

isomer: ΔH relative to the lowest isomer listed (kcal/mol)
CC(=O)/C=C/[C@@H]1C[C@@H]1Oc1ccccc1: 0.0
CC(=O)/C=C/[C@@H]1C[C@H]1Oc1ccccc1: 0.3
CC(=O)/C=C\[C@@H]1C[C@@H]1Oc1ccccc1: 1.4
CC(=O)/C=C\[C@@H]1C[C@H]1Oc1ccccc1: 2.2

C13H18O3S (±0.7 kcal/mol):

CC(C)(C)c1cccc(C(=O)CS(C)(=O)=O)c1: 0.0
CC(C)(C)CC(=O)c1cccc(S(C)(=O)=O)c1: 1.3
CS(=O)(=O)[C@H]1CC[C@H](Oc2ccccc2)CC1: 4.3
CS(=O)(=O)[C@@H]1CCC[C@@H](Cc2ccccc2)O1: 4.9
COC(=O)[C@@H]1CCC[C@H](SCc2ccoc2)C1: 6.1
COC(=O)c1c(OC)cccc1C(C)(C)CS: 6.5
COc1ccc([C@@H]2CC[C@H](S(C)(=O)=O)C2)cc1: 10.5
CC(=O)c1cccc(C(C)(C)C)c1S(C)(=O)=O: 13.8
O=S(=O)(c1ccccc1)[C@@H]1CCCCCCO1: 18.7
O=S(=O)(c1ccccc1)[C@@H]1CCCCCOC1: 20.1
C#C[C@@H]1CCC[C@@H]2CCS[C@@H](C(=O)OC)[C@H]2O1: 41.7

C6H6O3 (±0.19 kcal/mol):

COC(=O)/C=C\C=C=O: 0.0
COC(=O)/C=C/C=C=O: 1.1

C7H12N2O2 (±0.2 kcal/mol):

C#C[C@@H]1NC[C@H](NO)C[C@H]1O: 0.0
C#C[C@@H]1NC[C@@H](NO)C[C@H]1O: 0.0
C#C[C@@H]1NC[C@@H](NO)C[C@@H]1O: 0.2
C#C[C@@H]1NC[C@H](NO)C[C@@H]1O: 2.2

C10H6N4O2 (±0.7 kcal/mol):

c1cc2cc(Oc3nnon3)ccc2cn1: 0.0
O=C(NC#Cc1ccnnc1)c1ccon1: 27.3
O=C(CC#Cc1cccnc1)c1nnno1: 28.8

C10H14O3 (±0.2 kcal/mol):

COC/C=C/C=C/C=C/C(=O)OC: 0.0
COC/C=C/C=C\C=C\C(=O)OC: 1.2
COC/C=C/C=C/C=C\C(=O)OC: 1.2
COC/C=C/C=C\C=C/C(=O)OC: 3.6

C6H5N (±0.17 kcal/mol):

C#C/C=C\CC#N: 0.0
C#C/C=C/CC#N: 0.0

C11H13ClO (±0.2 kcal/mol):

Cc1ccc(/C=C/OCCCl)cc1: 0.0
Cc1ccc(/C=C\OCCCl)cc1: 0.5